Bond strengths of C=CCCC(O)C=C, calculated (gas phase, 298.15 K, from a machine-learned potential, ±1.9 kJ/mol)

| bond | radicals formed | bond dissociation enthalpy (kJ/mol) |
| --- | --- | --- |
| C-C | [CH]=C + [CH2]CC(O)C=C | 421 |
| C-C | [CH2]C=C + [CH2]C(O)C=C | 319 |
| C-C | [CH2]CC=C + C=C[CH]O | 300 |
| C-O | C=C[CH]CCC=C + [OH] | 344 |
| C-C | C=CCC[CH]O + [CH]=C | 405 |
| C-H | [CH]=CCCC(O)C=C + [H] | 466 |
| C-H | C=[C]CCC(O)C=C + [H] | 451 |
| C-H | C=C[CH]CC(O)C=C + [H] | 359 |
| C-H | C=CC[CH]C(O)C=C + [H] | 420 |
| C-H | C=CCC[C](O)C=C + [H] | 333 |
| O-H | C=CCCC([O])C=C + [H] | 445 |
| C-H | C=[C]C(O)CCC=C + [H] | 456 |
| C-H | [CH]=CC(O)CCC=C + [H] | 466 |